Conformers (computed, gas phase, atoms numbered as in the SMILES, hydrogens last, from a machine-learned potential, ±0.4 kJ/mol):

**N#C[C@H]1CNc2cc(O)ccc2C[C@H]1CCO**

conformer,shape,relative energy (kJ/mol)
1,C7-C8-O9-H23 -180°; C13-C14-C15-C16 176°; C14-C15-C16-O17 52°; C15-C16-O17-H33 174°,0.00
2,C7-C8-O9-H23 179°; C13-C14-C15-C16 -63°; C14-C15-C16-O17 -55°; C15-C16-O17-H33 -63°,1.05
3,C7-C8-O9-H23 2°; C13-C14-C15-C16 175°; C14-C15-C16-O17 50°; C15-C16-O17-H33 66°,3.17
4,C7-C8-O9-H23 -178°; C13-C14-C15-C16 -71°; C14-C15-C16-O17 -60°; C15-C16-O17-H33 -178°,3.32
5,C7-C8-O9-H23 -2°; C13-C14-C15-C16 -60°; C14-C15-C16-O17 -54°; C15-C16-O17-H33 -174°,4.44

**C[C@H](C#N)CCN(C)C**

conformer,shape,relative energy (kJ/mol)
1,C1-C2-C5-C6 -176°; C2-C5-C6-N7 56°; C5-C6-N7-C8 70°,0.00
2,C1-C2-C5-C6 -60°; C2-C5-C6-N7 -51°; C5-C6-N7-C8 170°,1.91
3,C1-C2-C5-C6 -175°; C2-C5-C6-N7 172°; C5-C6-N7-C8 70°,6.25
4,C1-C2-C5-C6 -158°; C2-C5-C6-N7 -55°; C5-C6-N7-C8 -71°,7.19
5,C1-C2-C5-C6 46°; C2-C5-C6-N7 53°; C5-C6-N7-C8 -167°,7.41

**C/N=C(/C[Si](C)(C)C)P(C)C**

conformer,shape,relative energy (kJ/mol)
1,N2-C3-C4-Si5 84°; C3-C4-Si5-C6 -67°; N2-C3-P9-C10 70°,0.00
2,N2-C3-C4-Si5 4°; C3-C4-Si5-C6 61°; N2-C3-P9-C10 75°,2.17
3,N2-C3-C4-Si5 69°; C3-C4-Si5-C6 -79°; N2-C3-P9-C10 -169°,2.95
4,N2-C3-C4-Si5 81°; C3-C4-Si5-C6 -36°; N2-C3-P9-C10 -77°,3.84

**C/N=C(\C[Si](C)(C)C)P(C)C**

conformer,shape,relative energy (kJ/mol)
1,N2-C3-C4-Si5 -98°; C3-C4-Si5-C6 35°; N2-C3-P9-C10 -23°,0.00
2,N2-C3-C4-Si5 80°; C3-C4-Si5-C6 131°; N2-C3-P9-C10 8°,2.35
3,N2-C3-C4-Si5 75°; C3-C4-Si5-C6 -113°; N2-C3-P9-C10 -124°,5.23
4,N2-C3-C4-Si5 -78°; C3-C4-Si5-C6 118°; N2-C3-P9-C10 136°,5.75

**N#CN1CSCC[C@H]1/C=N/c1cc[nH]c1**

conformer,shape,relative energy (kJ/mol)
1,C7-C8-C9-N10 -69°; C9-N10-C11-C12 -3°,0.00
2,C7-C8-C9-N10 -17°; C9-N10-C11-C12 145°,1.28
3,C7-C8-C9-N10 -11°; C9-N10-C11-C12 144°,20.96
4,C7-C8-C9-N10 -11°; C9-N10-C11-C12 153°,26.02
5,C7-C8-C9-N10 -96°; C9-N10-C11-C12 -144°,28.56

**N#CN1CSCC[C@H]1/C=N\c1cc[nH]c1**

conformer,shape,relative energy (kJ/mol)
1,C7-C8-C9-N10 -139°; C9-N10-C11-C12 -35°,0.00
2,C7-C8-C9-N10 -63°; C9-N10-C11-C12 -22°,6.25
3,C7-C8-C9-N10 -116°; C9-N10-C11-C12 -54°,7.74
4,C7-C8-C9-N10 -117°; C9-N10-C11-C12 125°,15.87
5,C7-C8-C9-N10 -132°; C9-N10-C11-C12 138°,16.10